**Enthalpies of isomers of C8H8N2O2 (calculated, gas phase, 298.15 K, ±0.9 kJ/mol)**

isomer: relative enthalpy (kJ/mol)
- O=[N+]([O-])N/C=C\c1ccccc1: 0
- O=[N+]([O-])N/C=C/c1ccccc1: 1